**Computed bond lengths and angles (isolated molecules, atoms numbered as in the SMILES, hydrogens last)**

BrC1CCN(Cc2ccccc2)CC1

bond	length (Å)
Br1-C2	1.954
C2-C3	1.514
C3-C4	1.523
C4-N5	1.455
N5-C6	1.457
C6-C7	1.506
C7:C8	1.391
C8:C9	1.393
C9:C10	1.389
C10:C11	1.393
C11:C12	1.388
N5-C13	1.457
C13-C14	1.523
C14-C2	1.514
C12:C7	1.396

angle	value (degrees)
Br1-C2-C3	110.3
Br1-C2-C14	110.4
C3-C2-C14	110.8
C2-C3-C4	109.2
C3-C4-N5	110.8
C4-N5-C6	110.5
C4-N5-C13	110.5
C6-N5-C13	110.8
N5-C6-C7	112.3
C6-C7-C8	121.1
C6-C7-C12	119.9
C8-C7-C12	119.0
C7-C8-C9	120.7
C8-C9-C10	120.0

BrC1CCNCC1

bond	length (Å)
Br1-C2	1.971
C2-C3	1.520
C3-C4	1.520
C4-N5	1.460
N5-C6	1.460
C6-C7	1.520
C7-C2	1.520

angle	value (degrees)
Br1-C2-C3	109.8
Br1-C2-C7	109.8
C3-C2-C7	111.8
C2-C3-C4	111.7
C3-C4-N5	108.9
C4-N5-C6	111.1
N5-C6-C7	109.0
C6-C7-C2	111.7

BrN1CCC(C2CC2)CC1

bond	length (Å)
Br1-N2	1.910
N2-C3	1.470
C3-C4	1.522
C4-C5	1.527
C5-C6	1.505
C6-C7	1.501
C7-C8	1.507
C5-C9	1.527
C9-C10	1.522
C10-N2	1.470
C8-C6	1.501

angle	value (degrees)
Br1-N2-C3	109.1
Br1-N2-C10	109.1
C3-N2-C10	110.7
N2-C3-C4	115.2
C3-C4-C5	111.2
C4-C5-C6	111.6
C4-C5-C9	109.4
C6-C5-C9	111.7
C5-C6-C7	119.6
C5-C6-C8	119.7
C7-C6-C8	60.3
C6-C7-C8	59.9
C7-C8-C6	59.9
C5-C9-C10	111.2